Calculated reaction thermochemistry (isolated molecules, 298.15 K, ±1.7 to 5 kJ/mol)

{"reaction": "O=C(CO)CC(F)(F)F + O=S(=O)(O)O → O=C(COS(=O)(=O)O)CC(F)(F)F + O (water)", "heat_of_reaction_kj_per_mol": -15.9}
{"reaction": "O=C(CC(F)(F)F)C(Cl)OS(=O)(=O)O + Cl (hydrogen chloride) → O=C(COS(=O)(=O)O)CC(F)(F)F + ClCl (chlorine)", "heat_of_reaction_kj_per_mol": 98.6}
{"reaction": "CCC(=O)COS(=O)(=O)O + FC(F)F (fluoroform) → O=C(COS(=O)(=O)O)CC(F)(F)F + C (methane)", "heat_of_reaction_kj_per_mol": -13.0}
{"reaction": "CN=C(COS(=O)(=O)O)CC(F)(F)F + O (water) → O=C(COS(=O)(=O)O)CC(F)(F)F + CN (methylamine)", "heat_of_reaction_kj_per_mol": 27.6}
{"reaction": "O=C(COS(=O)(=O)O)C(Cl)C(F)(F)F + Cl (hydrogen chloride) → O=C(COS(=O)(=O)O)CC(F)(F)F + ClCl (chlorine)", "heat_of_reaction_kj_per_mol": 86.2}
{"reaction": "COC(O)(COS(=O)(=O)O)CC(F)(F)F → O=C(COS(=O)(=O)O)CC(F)(F)F + CO (methanol)", "heat_of_reaction_kj_per_mol": 37.5}
{"reaction": "O=S(=O)(O)OCC(O)(O)CC(F)(F)F → O=C(COS(=O)(=O)O)CC(F)(F)F + O (water)", "heat_of_reaction_kj_per_mol": 34.9}
{"reaction": "O=S(=O)(O)OCC(CC(F)(F)F)=NO + O (water) → O=C(COS(=O)(=O)O)CC(F)(F)F + NO (hydroxylamine)", "heat_of_reaction_kj_per_mol": 42.3}
{"reaction": "C=CCC=N → C#CCC=N + [H][H] (hydrogen)", "heat_of_reaction_kj_per_mol": 167.8}
{"reaction": "C#CCCN → C#CCC=N + [H][H] (hydrogen)", "heat_of_reaction_kj_per_mol": 98.6}
{"reaction": "C#C (acetylene) + CCC=N → C#CCC=N + C (methane)", "heat_of_reaction_kj_per_mol": -28.3}
{"reaction": "C#CC(Cl)C=N + Cl (hydrogen chloride) → C#CCC=N + ClCl (chlorine)", "heat_of_reaction_kj_per_mol": 102.2}
{"reaction": "C#CC (propyne) + CC=N → C#CCC=N + C (methane)", "heat_of_reaction_kj_per_mol": -6.7}
{"reaction": "C=Cc1cnccc1C(=O)OCCl + Cl (hydrogen chloride) → C=Cc1cnccc1C(=O)OC + ClCl (chlorine)", "heat_of_reaction_kj_per_mol": 114.3}
{"reaction": "C=Cc1c(C(=O)OC)ccnc1[N+](=O)[O-] + O (water) → C=Cc1cnccc1C(=O)OC + O[N+](=O)[O-] (nitric acid)", "heat_of_reaction_kj_per_mol": 102.6}
{"reaction": "C=Cc1c(C(=O)OC)ccnc1Cl + Cl (hydrogen chloride) → C=Cc1cnccc1C(=O)OC + ClCl (chlorine)", "heat_of_reaction_kj_per_mol": 117.0}
{"reaction": "C=C (ethylene) + COC(=O)c1ccncc1C → C=Cc1cnccc1C(=O)OC + C (methane)", "heat_of_reaction_kj_per_mol": -20.8}
{"reaction": "C=Cc1cncc([N+](=O)[O-])c1C(=O)OC + O (water) → C=Cc1cnccc1C(=O)OC + O[N+](=O)[O-] (nitric acid)", "heat_of_reaction_kj_per_mol": 101.9}
{"reaction": "CCc1cnccc1C(=O)OC → C=Cc1cnccc1C(=O)OC + [H][H] (hydrogen)", "heat_of_reaction_kj_per_mol": 124.6}
{"reaction": "C=Cc1cnccc1C(=O)O + CO (methanol) → C=Cc1cnccc1C(=O)OC + O (water)", "heat_of_reaction_kj_per_mol": -21.7}
{"reaction": "COC(=O)c1ccncc1C(Br)CBr → C=Cc1cnccc1C(=O)OC + BrBr (bromine)", "heat_of_reaction_kj_per_mol": 109.6}
{"reaction": "O=[N+]([O-])c1ccc(-c2ccc(OC(F)(F)F)cc2)s1 + O (water) → FC(F)(F)Oc1ccc(-c2cccs2)cc1 + O[N+](=O)[O-] (nitric acid)", "heat_of_reaction_kj_per_mol": 110.7}
{"reaction": "O=[N+]([O-])c1csc(-c2ccc(OC(F)(F)F)cc2)c1 + O (water) → FC(F)(F)Oc1ccc(-c2cccs2)cc1 + O[N+](=O)[O-] (nitric acid)", "heat_of_reaction_kj_per_mol": 121.5}
{"reaction": "FC(F)(F)Oc1ccc(-c2cc(Cl)cs2)cc1 + Cl (hydrogen chloride) → FC(F)(F)Oc1ccc(-c2cccs2)cc1 + ClCl (chlorine)", "heat_of_reaction_kj_per_mol": 117.2}
{"reaction": "FC(F)(F)Oc1ccc(-c2sccc2Cl)cc1 + Cl (hydrogen chloride) → FC(F)(F)Oc1ccc(-c2cccs2)cc1 + ClCl (chlorine)", "heat_of_reaction_kj_per_mol": 113.8}
{"reaction": "CC (ethane) + CC(C)C1C=COC1 → CC(C)(C)C1C=COC1 + C (methane)", "heat_of_reaction_kj_per_mol": -20.8}
{"reaction": "CC(C)(C)C1COC(Br)C1 → CC(C)(C)C1C=COC1 + Br (hydrogen bromide)", "heat_of_reaction_kj_per_mol": 72.2}
{"reaction": "CC(C)(C)C1CCOC1 → CC(C)(C)C1C=COC1 + [H][H] (hydrogen)", "heat_of_reaction_kj_per_mol": 100.0}
{"reaction": "CC(C)(C)C1C=COC1Cl + Cl (hydrogen chloride) → CC(C)(C)C1C=COC1 + ClCl (chlorine)", "heat_of_reaction_kj_per_mol": 137.5}
{"reaction": "CC(C)(C)C1(Cl)C=COC1 + Cl (hydrogen chloride) → CC(C)(C)C1C=COC1 + ClCl (chlorine)", "heat_of_reaction_kj_per_mol": 130.8}
{"reaction": "CC(C)(C)C1COC(Br)C1Br → CC(C)(C)C1C=COC1 + BrBr (bromine)", "heat_of_reaction_kj_per_mol": 116.9}
{"reaction": "CC(C)(C)C1COC(Cl)C1 → CC(C)(C)C1C=COC1 + Cl (hydrogen chloride)", "heat_of_reaction_kj_per_mol": 65.0}
{"reaction": "CC(C)C (isobutane) + CC1C=COC1 → CC(C)(C)C1C=COC1 + C (methane)", "heat_of_reaction_kj_per_mol": -21.1}
{"reaction": "CC(C)c1ccc(Cc2ccccc2)cn1 → c1ccc(Cc2ccc(C3CC3)nc2)cc1 + [H][H] (hydrogen)", "heat_of_reaction_kj_per_mol": 148.7}
{"reaction": "CCCc1ccc(Cc2ccccc2)cn1 → c1ccc(Cc2ccc(C3CC3)nc2)cc1 + [H][H] (hydrogen)", "heat_of_reaction_kj_per_mol": 143.4}
{"reaction": "Clc1cc(Cc2ccccc2)cnc1C1CC1 + Cl (hydrogen chloride) → c1ccc(Cc2ccc(C3CC3)nc2)cc1 + ClCl (chlorine)", "heat_of_reaction_kj_per_mol": 119.2}
{"reaction": "Cc1ccc(C2CC2)nc1 + Cc1ccccc1 (toluene) → c1ccc(Cc2ccc(C3CC3)nc2)cc1 + C (methane)", "heat_of_reaction_kj_per_mol": -11.2}
{"reaction": "ClC1(c2ccc(Cc3ccccc3)cn2)CC1 + Cl (hydrogen chloride) → c1ccc(Cc2ccc(C3CC3)nc2)cc1 + ClCl (chlorine)", "heat_of_reaction_kj_per_mol": 118.8}
{"reaction": "O=[N+]([O-])c1cc(C2CC2)ncc1Cc1ccccc1 + O (water) → c1ccc(Cc2ccc(C3CC3)nc2)cc1 + O[N+](=O)[O-] (nitric acid)", "heat_of_reaction_kj_per_mol": 115.1}
{"reaction": "Clc1ccccc1Cc1ccc(C2CC2)nc1 + Cl (hydrogen chloride) → c1ccc(Cc2ccc(C3CC3)nc2)cc1 + ClCl (chlorine)", "heat_of_reaction_kj_per_mol": 124.2}
{"reaction": "ClC(c1ccccc1)c1ccc(C2CC2)nc1 + Cl (hydrogen chloride) → c1ccc(Cc2ccc(C3CC3)nc2)cc1 + ClCl (chlorine)", "heat_of_reaction_kj_per_mol": 115.3}
{"reaction": "C#C (acetylene) + CC1Cc2nnn(C(F)F)c2CC1[N+](=O)[O-] → C#CC1Cc2nnn(C(F)F)c2CC1[N+](=O)[O-] + C (methane)", "heat_of_reaction_kj_per_mol": -18.5}
{"reaction": "C#CC1Cc2nnn(C(F)F)c2CC1N + 2 O (water) → C#CC1Cc2nnn(C(F)F)c2CC1[N+](=O)[O-] + 3 [H][H] (hydrogen)", "heat_of_reaction_kj_per_mol": 447.4}
{"reaction": "C#CC1Cc2nnn(C(F)F)c2CC1(Cl)[N+](=O)[O-] + Cl (hydrogen chloride) → C#CC1Cc2nnn(C(F)F)c2CC1[N+](=O)[O-] + ClCl (chlorine)", "heat_of_reaction_kj_per_mol": 103.7}
{"reaction": "C=CC1Cc2nnn(C(F)F)c2CC1[N+](=O)[O-] → C#CC1Cc2nnn(C(F)F)c2CC1[N+](=O)[O-] + [H][H] (hydrogen)", "heat_of_reaction_kj_per_mol": 174.7}
{"reaction": "C#CC1(Cl)Cc2nnn(C(F)F)c2CC1[N+](=O)[O-] + Cl (hydrogen chloride) → C#CC1Cc2nnn(C(F)F)c2CC1[N+](=O)[O-] + ClCl (chlorine)", "heat_of_reaction_kj_per_mol": 101.4}
{"reaction": "CO (methanol) + Cc1cc(N)nc(N(C)C)c1C=NO → CN(C)c1nc(N)cc(CO)c1C=NO + C (methane)", "heat_of_reaction_kj_per_mol": -31.6}
{"reaction": "CN(C)c1nc(N)c(Cl)c(CO)c1C=NO + Cl (hydrogen chloride) → CN(C)c1nc(N)cc(CO)c1C=NO + ClCl (chlorine)", "heat_of_reaction_kj_per_mol": 108.2}
{"reaction": "CN(C)c1nc(N)cc(C(O)Cl)c1C=NO + Cl (hydrogen chloride) → CN(C)c1nc(N)cc(CO)c1C=NO + ClCl (chlorine)", "heat_of_reaction_kj_per_mol": 134.6}
{"reaction": "C=NO + Cc1c(CO)cc(N)nc1N(C)C → CN(C)c1nc(N)cc(CO)c1C=NO + C (methane)", "heat_of_reaction_kj_per_mol": -51.8}
{"reaction": "CN(C)c1nc(N)cc(CO)c1CNO → CN(C)c1nc(N)cc(CO)c1C=NO + [H][H] (hydrogen)", "heat_of_reaction_kj_per_mol": 44.7}
{"reaction": "CN(C)c1nc(N)cc(C=O)c1C=NO + [H][H] (hydrogen) → CN(C)c1nc(N)cc(CO)c1C=NO", "heat_of_reaction_kj_per_mol": -83.6}
{"reaction": "CN(C)c1nc(N)c([N+](=O)[O-])c(CO)c1C=NO + O (water) → CN(C)c1nc(N)cc(CO)c1C=NO + O[N+](=O)[O-] (nitric acid)", "heat_of_reaction_kj_per_mol": 107.8}
{"reaction": "CN(CCl)c1nc(N)cc(CO)c1C=NO + Cl (hydrogen chloride) → CN(C)c1nc(N)cc(CO)c1C=NO + ClCl (chlorine)", "heat_of_reaction_kj_per_mol": 135.0}
{"reaction": "Clc1cc(Cl)c(Cl)c(COC2(Cl)CCS2)c1 + Cl (hydrogen chloride) → Clc1ccc(Cl)c(COC2(Cl)CCS2)c1 + ClCl (chlorine)", "heat_of_reaction_kj_per_mol": 111.2}
{"reaction": "O=[N+]([O-])c1c(Cl)ccc(Cl)c1COC1(Cl)CCS1 + O (water) → Clc1ccc(Cl)c(COC2(Cl)CCS2)c1 + O[N+](=O)[O-] (nitric acid)", "heat_of_reaction_kj_per_mol": 91.5}
{"reaction": "Clc1ccc(Cl)c(C(Cl)OC2(Cl)CCS2)c1 + Cl (hydrogen chloride) → Clc1ccc(Cl)c(COC2(Cl)CCS2)c1 + ClCl (chlorine)", "heat_of_reaction_kj_per_mol": 119.4}
{"reaction": "Clc1ccc(Cl)c(COC2=CCS2)c1 + Cl (hydrogen chloride) → Clc1ccc(Cl)c(COC2(Cl)CCS2)c1", "heat_of_reaction_kj_per_mol": -70.4}
{"reaction": "OC1(OCc2cc(Cl)ccc2Cl)CCS1 + Cl (hydrogen chloride) → Clc1ccc(Cl)c(COC2(Cl)CCS2)c1 + O (water)", "heat_of_reaction_kj_per_mol": 6.8}
{"reaction": "COC1(Cl)CCS1 + Cc1cc(Cl)ccc1Cl → Clc1ccc(Cl)c(COC2(Cl)CCS2)c1 + C (methane)", "heat_of_reaction_kj_per_mol": -14.2}
{"reaction": "O=S1CCC1(Cl)OCc1cc(Cl)ccc1Cl + O (water) → Clc1ccc(Cl)c(COC2(Cl)CCS2)c1 + OO (hydrogen peroxide)", "heat_of_reaction_kj_per_mol": 216.2}
{"reaction": "O=[N+]([O-])c1cc(Cl)cc(COC2(Cl)CCS2)c1Cl + O (water) → Clc1ccc(Cl)c(COC2(Cl)CCS2)c1 + O[N+](=O)[O-] (nitric acid)", "heat_of_reaction_kj_per_mol": 91.4}
{"reaction": "NS(=O)(=O)CC(O)(CN=CC1CCCCC(Cl)CC1)c1nnsn1 + Cl (hydrogen chloride) → NS(=O)(=O)CC(O)(CN=CC1CCCCCCC1)c1nnsn1 + ClCl (chlorine)", "heat_of_reaction_kj_per_mol": 137.0}
{"reaction": "NS(=O)(=O)C=C(CN=CC1CCCCCCC1)c1nnsn1 + O (water) → NS(=O)(=O)CC(O)(CN=CC1CCCCCCC1)c1nnsn1", "heat_of_reaction_kj_per_mol": -63.1}
{"reaction": "NS(=O)(=O)CC(O)(CN=CC1CCCCCC(Cl)C1)c1nnsn1 + Cl (hydrogen chloride) → NS(=O)(=O)CC(O)(CN=CC1CCCCCCC1)c1nnsn1 + ClCl (chlorine)", "heat_of_reaction_kj_per_mol": 124.3}
{"reaction": "CCN=CC1CCCCCCC1 + NS(=O)(=O)CC(O)c1nnsn1 → NS(=O)(=O)CC(O)(CN=CC1CCCCCCC1)c1nnsn1 + C (methane)", "heat_of_reaction_kj_per_mol": -45.1}
{"reaction": "C=NCC(O)(CS(N)(=O)=O)c1nnsn1 + CC1CCCCCCC1 → NS(=O)(=O)CC(O)(CN=CC1CCCCCCC1)c1nnsn1 + C (methane)", "heat_of_reaction_kj_per_mol": -42.9}
{"reaction": "NS(=O)(=O)CC(=CN=CC1CCCCCCC1)c1nnsn1 + O (water) → NS(=O)(=O)CC(O)(CN=CC1CCCCCCC1)c1nnsn1", "heat_of_reaction_kj_per_mol": -30.1}
{"reaction": "NS(=O)(=O)CC(O)(CNCC1CCCCCCC1)c1nnsn1 → NS(=O)(=O)CC(O)(CN=CC1CCCCCCC1)c1nnsn1 + [H][H] (hydrogen)", "heat_of_reaction_kj_per_mol": 83.2}
{"reaction": "CP(C)C1CCC1[Si](C)(C)CCl + Cl (hydrogen chloride) → CP(C)C1CCC1[Si](C)(C)C + ClCl (chlorine)", "heat_of_reaction_kj_per_mol": 109.1}
{"reaction": "CCC(CP(C)C)[Si](C)(C)C → CP(C)C1CCC1[Si](C)(C)C + [H][H] (hydrogen)", "heat_of_reaction_kj_per_mol": 126.7}
{"reaction": "CP(C)CCCC[Si](C)(C)C → CP(C)C1CCC1[Si](C)(C)C + [H][H] (hydrogen)", "heat_of_reaction_kj_per_mol": 135.3}
{"reaction": "CP(CCl)C1CCC1[Si](C)(C)C + Cl (hydrogen chloride) → CP(C)C1CCC1[Si](C)(C)C + ClCl (chlorine)", "heat_of_reaction_kj_per_mol": 116.0}
{"reaction": "NC(=O)C(N)(Cl)C(=O)OC[N+](=O)[O-] + Cl (hydrogen chloride) → NC(=O)C(N)C(=O)OC[N+](=O)[O-] + ClCl (chlorine)", "heat_of_reaction_kj_per_mol": 105.5}
{"reaction": "N (ammonia) + NC(C(=O)O)C(=O)OC[N+](=O)[O-] → NC(=O)C(N)C(=O)OC[N+](=O)[O-] + O (water)", "heat_of_reaction_kj_per_mol": -17.5}
{"reaction": "NC(=O)C(N)C(=O)OC(Cl)[N+](=O)[O-] + Cl (hydrogen chloride) → NC(=O)C(N)C(=O)OC[N+](=O)[O-] + ClCl (chlorine)", "heat_of_reaction_kj_per_mol": 94.7}
{"reaction": "CC(N)=O (acetamide) + NCC(=O)OC[N+](=O)[O-] → NC(=O)C(N)C(=O)OC[N+](=O)[O-] + C (methane)", "heat_of_reaction_kj_per_mol": -18.8}
{"reaction": "CC(=O)OC[N+](=O)[O-] + NCC(N)=O → NC(=O)C(N)C(=O)OC[N+](=O)[O-] + C (methane)", "heat_of_reaction_kj_per_mol": -10.3}
{"reaction": "NCOC(=O)C(N)C(N)=O + 2 O (water) → NC(=O)C(N)C(=O)OC[N+](=O)[O-] + 3 [H][H] (hydrogen)", "heat_of_reaction_kj_per_mol": 464.1}
{"reaction": "NC(=O)C(N)C(=O)O + O=[N+]([O-])CO → NC(=O)C(N)C(=O)OC[N+](=O)[O-] + O (water)", "heat_of_reaction_kj_per_mol": 16.1}